## Bonds broken and formed (calculated, isolated molecules, 298.15 K, bond dissociation enthalpies in kJ/mol, from a machine-learned potential, ±1.6 kJ/mol)

N=CCBr + [H][H] -> Br + CC=N: ΔH -63 kJ/mol
  broken: Br-C in N=CCBr 248, H-H in [H][H] 435
  formed: Br-H in Br 365, C-H in CC=N 381